Computed conformers (isolated molecules, atoms numbered as in the SMILES, hydrogens last, machine-learned potential, ±0.1 kcal/mol):

**CC(=O)O[C@H]1CCCC[C@@H]1CN**

conformer	shape	relative energy (kcal/mol)
1	C1-C2-O4-C5 -180°; C2-O4-C5-C6 131°; C9-C10-C11-N12 62°; C10-C11-N12-H28 -75°; O4 on C5 equatorial; C11 on C10 equatorial	0.00
2	C1-C2-O4-C5 174°; C2-O4-C5-C6 143°; C9-C10-C11-N12 162°; C10-C11-N12-H28 177°; O4 on C5 equatorial; C11 on C10 equatorial	0.12
3	C1-C2-O4-C5 -180°; C2-O4-C5-C6 81°; C9-C10-C11-N12 175°; C10-C11-N12-H28 176°; O4 on C5 axial; C11 on C10 axial	1.25
4	C1-C2-O4-C5 179°; C2-O4-C5-C6 155°; C9-C10-C11-N12 171°; C10-C11-N12-H28 68°; O4 on C5 axial; C11 on C10 axial	1.30
5	C1-C2-O4-C5 178°; C2-O4-C5-C6 82°; C9-C10-C11-N12 64°; C10-C11-N12-H28 68°; O4 on C5 axial; C11 on C10 axial	1.57

**C=C(C)C1=C[C@H](c2cccs2)C1**

conformer	shape	relative energy (kcal/mol)
1	C1-C2-C4-C5 -179°; C5-C6-C7-C8 148°	0.00
2	C1-C2-C4-C5 180°; C5-C6-C7-C8 -16°	0.33
3	C1-C2-C4-C5 180°; C5-C6-C7-C8 -150°	1.53
4	C1-C2-C4-C5 -25°; C5-C6-C7-C8 152°	3.00
5	C1-C2-C4-C5 -11°; C5-C6-C7-C8 -11°	3.37

**Cc1ccc(CO/C=C/c2ccc(N)cc2)cc1**

conformer	shape	relative energy (kcal/mol)
1	C4-C5-C6-O7 -152°; C5-C6-O7-C8 74°; C6-O7-C8-C9 -4°; C8-C9-C10-C11 -27°; C12-C13-N14-H30 157°	0.00
2	C4-C5-C6-O7 -34°; C5-C6-O7-C8 -73°; C6-O7-C8-C9 3°; C8-C9-C10-C11 23°; C12-C13-N14-H30 -157°	0.00
3	C4-C5-C6-O7 155°; C5-C6-O7-C8 -74°; C6-O7-C8-C9 4°; C8-C9-C10-C11 -152°; C12-C13-N14-H30 28°	0.04
4	C4-C5-C6-O7 150°; C5-C6-O7-C8 -73°; C6-O7-C8-C9 2°; C8-C9-C10-C11 162°; C12-C13-N14-H30 -27°	0.25
5	C4-C5-C6-O7 135°; C5-C6-O7-C8 179°; C6-O7-C8-C9 1°; C8-C9-C10-C11 158°; C12-C13-N14-H30 -27°	0.35

**Cc1ccc(CO/C=C\c2ccc(N)cc2)cc1**

conformer	shape	relative energy (kcal/mol)
1	C4-C5-C6-O7 154°; C5-C6-O7-C8 -69°; C6-O7-C8-C9 164°; C8-C9-C10-C11 -175°; C12-C13-N14-H30 -157°	0.00
2	C4-C5-C6-O7 -155°; C5-C6-O7-C8 70°; C6-O7-C8-C9 -167°; C8-C9-C10-C11 -2°; C12-C13-N14-H30 -156°	0.03
3	C4-C5-C6-O7 34°; C5-C6-O7-C8 68°; C6-O7-C8-C9 -176°; C8-C9-C10-C11 -179°; C12-C13-N14-H30 156°	0.14
4	C4-C5-C6-O7 133°; C5-C6-O7-C8 -66°; C6-O7-C8-C9 177°; C8-C9-C10-C11 -179°; C12-C13-N14-H30 -28°	0.25
5	C4-C5-C6-O7 139°; C5-C6-O7-C8 175°; C6-O7-C8-C9 -174°; C8-C9-C10-C11 174°; C12-C13-N14-H30 156°	0.71

**O=C(C[N+](=O)[O-])c1cccc(Cl)c1**

conformer	shape	relative energy (kcal/mol)
1	O1-C2-C3-N4 0°; C2-C3-N4-O5 -88°; O1-C2-C7-C8 1°	0.00
2	O1-C2-C3-N4 -126°; C2-C3-N4-O5 -136°; O1-C2-C7-C8 -167°	0.03
3	O1-C2-C3-N4 -126°; C2-C3-N4-O5 -135°; O1-C2-C7-C8 13°	0.22
4	O1-C2-C3-N4 -88°; C2-C3-N4-O5 -70°; O1-C2-C7-C8 169°	1.48

**OB(O)N1C[C@H](Cl)[C@H](F)[C@H]2OCC[C@@H]21**

conformer	shape	relative energy (kcal/mol)
1	H15-O1-B2-O3 -5°; O1-B2-O3-H16 -2°; O1-B2-N4-C5 1°; B2 on N4 equatorial; Cl7 on C6 axial; F9 on C8 equatorial; O11 on C10 equatorial; C13 on C14 equatorial	0.00
2	H15-O1-B2-O3 3°; O1-B2-O3-H16 2°; O1-B2-N4-C5 -170°	3.97